**Computed conformers (isolated molecules, atoms numbered as in the SMILES, hydrogens last, from a machine-learned potential, ±0.004 eV)**

**C[Si](C)(C)[C@@H]1OCC[C@@H]2[C@@H](CO)C[C@H](CN)[C@H]21**

conformer: shape, energy above the lowest (eV)
1: C1-Si2-C5-O6 -43°; C9-C10-C11-O12 -66°; C10-C11-O12-H36 -177°; C13-C14-C15-N16 70°; C14-C15-N16-H42 66°, 0.000
2: C1-Si2-C5-O6 81°; C9-C10-C11-O12 179°; C10-C11-O12-H36 178°; C13-C14-C15-N16 75°; C14-C15-N16-H42 -61°, 0.010
3: C1-Si2-C5-O6 -26°; C9-C10-C11-O12 -179°; C10-C11-O12-H36 -56°; C13-C14-C15-N16 -56°; C14-C15-N16-H42 -77°, 0.036
4: C1-Si2-C5-O6 -39°; C9-C10-C11-O12 -63°; C10-C11-O12-H36 -64°; C13-C14-C15-N16 76°; C14-C15-N16-H42 -178°, 0.037
5: C1-Si2-C5-O6 93°; C9-C10-C11-O12 59°; C10-C11-O12-H36 -69°; C13-C14-C15-N16 -57°; C14-C15-N16-H42 58°, 0.056

**C[Si](C)(C)[C@@H]1S[C@]2(C=O)CCC[C@@H]2N1C(F)F**

1: C1-Si2-C5-S6 -169°; S6-C7-C8-O9 -122°; C13-N14-C15-F16 -56°, 0.000
2: C1-Si2-C5-S6 73°; S6-C7-C8-O9 110°; C13-N14-C15-F16 81°, 0.019
3: C1-Si2-C5-S6 -162°; S6-C7-C8-O9 -120°; C13-N14-C15-F16 -57°, 0.029
4: C1-Si2-C5-S6 -51°; S6-C7-C8-O9 102°; C13-N14-C15-F16 -178°, 0.034
5: C1-Si2-C5-S6 69°; S6-C7-C8-O9 104°; C13-N14-C15-F16 -178°, 0.058

**C[Si](C)(C)[C@@H]1S[C@]2(C=O)CCC[C@H]2N1C(F)F**

1: C1-Si2-C5-S6 68°; S6-C7-C8-O9 -147°; C13-N14-C15-F16 -165°, 0.000
2: C1-Si2-C5-S6 -51°; S6-C7-C8-O9 -126°; C13-N14-C15-F16 -66°, 0.033
3: C1-Si2-C5-S6 -55°; S6-C7-C8-O9 -139°; C13-N14-C15-F16 54°, 0.051
4: C1-Si2-C5-S6 -172°; S6-C7-C8-O9 111°; C13-N14-C15-F16 -58°, 0.078
5: C1-Si2-C5-S6 -54°; S6-C7-C8-O9 -122°; C13-N14-C15-F16 60°, 0.155